## Computed conformers (gas phase, atoms numbered as in the SMILES, hydrogens last, from a machine-learned potential, ±0.4 kJ/mol)

### C=CC/C=C/C=C/C=C/C(F)(F)F

conformer	shape	relative energy (kJ/mol)
1	C1-C2-C3-C4 118°; C2-C3-C4-C5 117°; C4-C5-C6-C7 -180°; C6-C7-C8-C9 180°; C8-C9-C10-F11 121°	0.00
2	C1-C2-C3-C4 116°; C2-C3-C4-C5 -9°; C4-C5-C6-C7 -180°; C6-C7-C8-C9 -180°; C8-C9-C10-F11 -121°	0.53
3	C1-C2-C3-C4 -11°; C2-C3-C4-C5 117°; C4-C5-C6-C7 180°; C6-C7-C8-C9 180°; C8-C9-C10-F11 121°	0.58
4	C1-C2-C3-C4 -118°; C2-C3-C4-C5 118°; C4-C5-C6-C7 180°; C6-C7-C8-C9 -180°; C8-C9-C10-F11 -121°	2.06
5	C1-C2-C3-C4 117°; C2-C3-C4-C5 120°; C4-C5-C6-C7 -178°; C6-C7-C8-C9 28°; C8-C9-C10-F11 120°	12.86

### C=CC/C=C/C=C/C=C\C(F)(F)F

conformer	shape	relative energy (kJ/mol)
1	C1-C2-C3-C4 -118°; C2-C3-C4-C5 -117°; C4-C5-C6-C7 180°; C6-C7-C8-C9 180°; C8-C9-C10-F11 -120°	0.00
2	C1-C2-C3-C4 10°; C2-C3-C4-C5 -117°; C4-C5-C6-C7 180°; C6-C7-C8-C9 -180°; C8-C9-C10-F11 -122°	0.67
3	C1-C2-C3-C4 116°; C2-C3-C4-C5 -9°; C4-C5-C6-C7 -180°; C6-C7-C8-C9 -180°; C8-C9-C10-F11 122°	0.69
4	C1-C2-C3-C4 117°; C2-C3-C4-C5 119°; C4-C5-C6-C7 28°; C6-C7-C8-C9 179°; C8-C9-C10-F11 117°	13.00
5	C1-C2-C3-C4 117°; C2-C3-C4-C5 117°; C4-C5-C6-C7 -27°; C6-C7-C8-C9 -179°; C8-C9-C10-F11 5°	13.13

### C=CC/C=C/C=C\C=C/C(F)(F)F

conformer	shape	relative energy (kJ/mol)
1	C1-C2-C3-C4 117°; C2-C3-C4-C5 -11°; C4-C5-C6-C7 180°; C6-C7-C8-C9 180°; C8-C9-C10-F11 122°	0.00
2	C1-C2-C3-C4 116°; C2-C3-C4-C5 117°; C4-C5-C6-C7 -180°; C6-C7-C8-C9 180°; C8-C9-C10-F11 122°	0.08
3	C1-C2-C3-C4 -10°; C2-C3-C4-C5 116°; C4-C5-C6-C7 179°; C6-C7-C8-C9 179°; C8-C9-C10-F11 120°	0.64
4	C1-C2-C3-C4 120°; C2-C3-C4-C5 -118°; C4-C5-C6-C7 -179°; C6-C7-C8-C9 -180°; C8-C9-C10-F11 122°	2.01
5	C1-C2-C3-C4 116°; C2-C3-C4-C5 115°; C4-C5-C6-C7 41°; C6-C7-C8-C9 -171°; C8-C9-C10-F11 173°	8.81

### C=CC/C=C/C=C\C=C\C(F)(F)F

conformer	shape	relative energy (kJ/mol)
1	C1-C2-C3-C4 115°; C2-C3-C4-C5 117°; C4-C5-C6-C7 -180°; C6-C7-C8-C9 180°; C8-C9-C10-F11 121°	0.00
2	C1-C2-C3-C4 -117°; C2-C3-C4-C5 10°; C4-C5-C6-C7 179°; C6-C7-C8-C9 180°; C8-C9-C10-F11 0°	0.06
3	C1-C2-C3-C4 10°; C2-C3-C4-C5 -116°; C4-C5-C6-C7 -179°; C6-C7-C8-C9 -179°; C8-C9-C10-F11 121°	0.63
4	C1-C2-C3-C4 116°; C2-C3-C4-C5 116°; C4-C5-C6-C7 44°; C6-C7-C8-C9 -174°; C8-C9-C10-F11 121°	12.07
5	C1-C2-C3-C4 -4°; C2-C3-C4-C5 124°; C4-C5-C6-C7 44°; C6-C7-C8-C9 -173°; C8-C9-C10-F11 119°	12.56